Computed enthalpies of homolysis of COC(=O)C1CCC1 (methoxycarbonylcyclobutane) (gas phase, 298.15 K, from a machine-learned potential, ±0.5 kcal/mol)

bond: radicals formed | enthalpy of homolysis (kcal/mol)
C-H: COC(=O)C1[CH]CC1 + [H] (hydrogen atom) | 100.5
C-H: COC(=O)C1C[CH]C1 + [H] (hydrogen atom) | 100.3
C-O: C[O] (methoxy radical) + O=[C]C1CCC1 | 99.9
C-H: [CH2]OC(=O)C1CCC1 + [H] (hydrogen atom) | 99.3
C-C: CO[C]=O + [CH]1CCC1 | 94.4
C-H: COC(=O)[C]1CCC1 + [H] (hydrogen atom) | 93.0
C-O: [CH3] (methyl radical) + [O]C(=O)C1CCC1 | 87.3